**Calculated electron affinities of radicals (gas phase, 298.15 K, ±0.5 kcal/mol)**

radical,anion,electron affinity (kcal/mol)
CN(C)N[C](Cl)C(=O)O,CN(C)N[C-](Cl)C(=O)O,42.6
CN(C)N[C](B(O)O)C(=O)O,CN(C)N[C-](B(O)O)C(=O)O,43.3
COC(=O)[C](NC=O)C(=O)O,COC(=O)[C-](NC=O)C(=O)O,67.3
CN(C)NC(B([O])O)C(=O)O,CN(C)NC(B([O-])O)C(=O)O,87.8
COC(=O)C([N]C=O)C(=O)O,COC(=O)C([N-]C=O)C(=O)O,92.2
CN(C)NC(B(O)O)C([O])=O,CN(C)NC(B(O)O)C(=O)[O-],100.0
COC(=O)C(NC=O)C([O])=O,COC(=O)C(NC=O)C(=O)[O-],100.3